Reaction enthalpies from bond strengths, computed (gas phase, 298.15 K, bond dissociation enthalpies in kJ/mol, ±2 kJ/mol)

CCCSCC(C)(C)C + C → CCC + CSCC(C)(C)C
Broken: C-C in CCCSCC(C)(C)C 339, C-H in C 438
Formed: C-C in CCC 372, C-H in CSCC(C)(C)C 390
ΔH = 777 - 762 = 15 kJ/mol

CCCSCC(C)C + CCl → CCCSC + CC(C)CCl
Broken: S-C in CCCSCC(C)C 307, C-Cl in CCl 350
Formed: S-C in CCCSC 306, C-Cl in CC(C)CCl 358
ΔH = 657 - 664 = -7 kJ/mol